## Calculated vibrations (isolated molecules, harmonic)

### C/C([SiH3])=C/[S@@](C)=O, C4H10OSSi

Harmonic vibrations (cm^-1): 44, 127, 140, 191, 226, 260, 295, 299, 322, 355, 417, 513, 590, 671, 692, 704, 786, 811, 914, 952, 977, 988, 1018, 1020, 1053, 1096, 1120, 1275, 1330, 1412, 1454, 1470, 1484, 1488, 1631, 2182, 2272, 2290, 3028, 3044, 3098, 3114, 3139, 3151, 3162
Zero-point energy: 339 kJ/mol
Entropy at 298.15 K (vibrations below 60 cm^-1 counted as 60): 398.2 J/(mol K)
Rotational constants (GHz): 2.765, 1.311, 1.007

### C/C([SiH3])=C\[S@@](C)=O, C4H10OSSi

Harmonic vibrations (cm^-1): 24, 88, 121, 140, 150, 217, 233, 280, 313, 341, 376, 443, 653, 664, 687, 701, 792, 848, 938, 951, 952, 969, 970, 996, 1057, 1108, 1146, 1288, 1328, 1413, 1451, 1471, 1489, 1498, 1633, 2247, 2251, 2270, 3029, 3040, 3093, 3120, 3137, 3149, 3154
Zero-point energy: 336 kJ/mol
Entropy at 298.15 K (vibrations below 60 cm^-1 counted as 60): 414.6 J/(mol K)
Rotational constants (GHz): 3.471, 0.869, 0.815

### C/C=C(/C)Br, C4H7Br

Harmonic vibrations (cm^-1): 96, 195, 209, 252, 302, 437, 487, 555, 819, 906, 1043, 1060, 1074, 1110, 1170, 1320, 1417, 1420, 1479, 1492, 1495, 1501, 1723, 3039, 3040, 3099, 3113, 3126, 3135, 3152
Zero-point energy: 259 kJ/mol
Entropy at 298.15 K (vibrations below 60 cm^-1 counted as 60): 342.1 J/(mol K)
Rotational constants (GHz): 4.036, 2.476, 1.564

### C/C=C(\C)Br, C4H7Br

Harmonic vibrations (cm^-1): 123, 161, 215, 245, 316, 371, 424, 644, 845, 914, 1015, 1061, 1067, 1085, 1158, 1357, 1416, 1427, 1481, 1492, 1492, 1503, 1716, 3041, 3048, 3099, 3114, 3137, 3148, 3175
Zero-point energy: 259 kJ/mol
Entropy at 298.15 K (vibrations below 60 cm^-1 counted as 60): 342.4 J/(mol K)
Rotational constants (GHz): 6.993, 1.628, 1.342

### C/C=C(\C)C#N, C5H7N

Harmonic vibrations (cm^-1): 112, 114, 166, 174, 304, 366, 471, 546, 573, 749, 873, 963, 1030, 1064, 1069, 1122, 1237, 1378, 1423, 1430, 1488, 1493, 1493, 1504, 1706, 2270, 3045, 3053, 3102, 3115, 3147, 3164, 3172
Zero-point energy: 281 kJ/mol
Entropy at 298.15 K (vibrations below 60 cm^-1 counted as 60): 345.0 J/(mol K)
Rotational constants (GHz): 7.121, 2.291, 1.771

### C/C=C(\C)CN, C5H11N

Harmonic vibrations (cm^-1): 77, 107, 114, 203, 254, 304, 325, 399, 492, 576, 773, 831, 870, 953, 969, 1048, 1056, 1064, 1081, 1125, 1188, 1254, 1308, 1378, 1419, 1426, 1429, 1485, 1494, 1497, 1508, 1512, 1654, 1733, 2998, 3033, 3036, 3051, 3089, 3102, 3124, 3140, 3152, 3500, 3589
Zero-point energy: 405 kJ/mol
Entropy at 298.15 K (vibrations below 60 cm^-1 counted as 60): 363.1 J/(mol K)
Rotational constants (GHz): 6.424, 2.064, 1.747